# Computed conformers (gas phase, atoms numbered as in the SMILES, hydrogens last, ±0.1 kcal/mol)

## COC(=O)C[C@H](N)CC(N)=O

conformer	shape	relative energy (kcal/mol)
1	C1-O2-C3-O4 1°; O2-C3-C5-C6 -168°; C3-C5-C6-N7 -66°; C5-C6-N7-H18 175°; C5-C6-C8-C9 53°; hydrogen bond N7-H···O4 2.20 Å; hydrogen bond N10-H···N7 2.06 Å	0.00
2	C1-O2-C3-O4 -1°; O2-C3-C5-C6 177°; C3-C5-C6-N7 -60°; C5-C6-N7-H18 59°; C5-C6-C8-C9 -166°; hydrogen bond N7-H···O4 2.29 Å; hydrogen bond N10-H···N7 2.04 Å	0.46
3	C1-O2-C3-O4 0°; O2-C3-C5-C6 97°; C3-C5-C6-N7 -174°; C5-C6-N7-H18 163°; C5-C6-C8-C9 61°; hydrogen bond N10-H···O4 2.07 Å	0.64
4	C1-O2-C3-O4 -3°; O2-C3-C5-C6 -107°; C3-C5-C6-N7 58°; C5-C6-N7-H18 178°; C5-C6-C8-C9 -59°; hydrogen bond N10-H···O4 2.12 Å	0.75
5	C1-O2-C3-O4 -1°; O2-C3-C5-C6 151°; C3-C5-C6-N7 65°; C5-C6-N7-H18 -52°; C5-C6-C8-C9 -162°; hydrogen bond N7-H···O4 2.22 Å; hydrogen bond N10-H···N7 2.05 Å	0.95

## COC(=O)C[C@H](N)CC1CC1

conformer	shape	relative energy (kcal/mol)
1	C1-O2-C3-O4 1°; O2-C3-C5-C6 178°; C3-C5-C6-N7 -63°; C5-C6-N7-H18 -174°; C5-C6-C8-C9 -64°; hydrogen bond N7-H···O4 2.29 Å	0.00
2	C1-O2-C3-O4 1°; O2-C3-C5-C6 -161°; C3-C5-C6-N7 -171°; C5-C6-N7-H18 -176°; C5-C6-C8-C9 -175°	0.90
3	C1-O2-C3-O4 0°; O2-C3-C5-C6 113°; C3-C5-C6-N7 68°; C5-C6-N7-H18 63°; C5-C6-C8-C9 -57°	1.00
4	C1-O2-C3-O4 2°; O2-C3-C5-C6 -167°; C3-C5-C6-N7 -166°; C5-C6-N7-H18 173°; C5-C6-C8-C9 -174°	1.13

## COC(=O)C[C@H](N)CC=O

conformer	shape	relative energy (kcal/mol)
1	C1-O2-C3-O4 0°; O2-C3-C5-C6 -177°; C3-C5-C6-N7 62°; C5-C6-N7-H17 -72°; C5-C6-C8-C9 -170°	0.00
2	C1-O2-C3-O4 -1°; O2-C3-C5-C6 -180°; C3-C5-C6-N7 62°; C5-C6-N7-H17 171°; C5-C6-C8-C9 -67°	0.64
3	C1-O2-C3-O4 1°; O2-C3-C5-C6 -175°; C3-C5-C6-N7 -168°; C5-C6-N7-H17 -67°; C5-C6-C8-C9 -174°	0.90
4	C1-O2-C3-O4 0°; O2-C3-C5-C6 -179°; C3-C5-C6-N7 -167°; C5-C6-N7-H17 172°; C5-C6-C8-C9 64°	1.22
5	C1-O2-C3-O4 1°; O2-C3-C5-C6 -172°; C3-C5-C6-N7 -67°; C5-C6-N7-H17 180°; C5-C6-C8-C9 58°; hydrogen bond N7-H···O4 2.26 Å	1.28

## COC(=O)C[C@H](N)CN(C)C

conformer	shape	relative energy (kcal/mol)
1	C1-O2-C3-O4 0°; O2-C3-C5-C6 179°; C3-C5-C6-N7 -66°; C5-C6-N7-H18 69°; C5-C6-C8-N9 -60°	0.00
2	C1-O2-C3-O4 -1°; O2-C3-C5-C6 162°; C3-C5-C6-N7 69°; C5-C6-N7-H18 -67°; C5-C6-C8-N9 -47°	0.47
3	C1-O2-C3-O4 -1°; O2-C3-C5-C6 171°; C3-C5-C6-N7 64°; C5-C6-N7-H18 -177°; C5-C6-C8-N9 -174°; hydrogen bond N7-H···O4 2.27 Å	0.59
4	C1-O2-C3-O4 1°; O2-C3-C5-C6 -163°; C3-C5-C6-N7 -165°; C5-C6-N7-H18 -58°; C5-C6-C8-N9 -177°	0.89
5	C1-O2-C3-O4 1°; O2-C3-C5-C6 130°; C3-C5-C6-N7 -67°; C5-C6-N7-H18 -70°; C5-C6-C8-N9 -56°	1.40

## COC(=O)C[C@H](N)CS(C)(=O)=O

conformer	shape	relative energy (kcal/mol)
1	C1-O2-C3-O4 1°; O2-C3-C5-C6 -176°; C3-C5-C6-N7 -166°; C5-C6-N7-H19 179°; C5-C6-C8-S9 -160°; hydrogen bond N7-H···O12 2.26 Å	0.00
2	C1-O2-C3-O4 0°; O2-C3-C5-C6 174°; C3-C5-C6-N7 -63°; C5-C6-N7-H19 -46°; C5-C6-C8-S9 79°	0.23
3	C1-O2-C3-O4 0°; O2-C3-C5-C6 -175°; C3-C5-C6-N7 63°; C5-C6-N7-H19 174°; C5-C6-C8-S9 -157°	0.45
4	C1-O2-C3-O4 -3°; O2-C3-C5-C6 -113°; C3-C5-C6-N7 57°; C5-C6-N7-H19 62°; C5-C6-C8-S9 -161°; hydrogen bond N7-H···O12 2.20 Å	0.58
5	C1-O2-C3-O4 -1°; O2-C3-C5-C6 35°; C3-C5-C6-N7 -180°; C5-C6-N7-H19 180°; C5-C6-C8-S9 -161°; hydrogen bond N7-H···O11 2.23 Å	1.92

## COC(=O)C[C@H](N)C[N+](=O)[O-]

conformer	shape	relative energy (kcal/mol)
1	C1-O2-C3-O4 0°; O2-C3-C5-C6 173°; C3-C5-C6-N7 64°; C5-C6-N7-H18 -67°; C5-C6-C8-N9 -58°; hydrogen bond N7-H···O4 2.27 Å	0.00
2	C1-O2-C3-O4 0°; O2-C3-C5-C6 174°; C3-C5-C6-N7 -63°; C5-C6-N7-H18 -168°; C5-C6-C8-N9 -167°	0.47